**Calculated conformers (isolated molecules, atoms numbered as in the SMILES, hydrogens last, machine-learned potential, ±0.004 eV)**

**CON(C(=O)O)[Si](C)(C)C**

conformer: shape | energy above the lowest (eV)
1: C1-O2-N3-C4 -92°; O2-N3-C4-O5 -171°; N3-C4-O6-H14 179°; O2-N3-Si7-C8 -18° | 0.000
2: C1-O2-N3-C4 -105°; O2-N3-C4-O5 -175°; N3-C4-O6-H14 -8°; O2-N3-Si7-C8 100°; hydrogen bond O6-H···O2 1.93 Å | 0.018
3: C1-O2-N3-C4 85°; O2-N3-C4-O5 -10°; N3-C4-O6-H14 178°; O2-N3-Si7-C8 -98° | 0.032

**CON(C(=O)O)c1ccc(C)cc1**

1: C1-O2-N3-C4 98°; O2-N3-C4-O5 171°; N3-C4-O6-H17 -178°; O2-N3-C7-C8 167° | 0.000
2: C1-O2-N3-C4 -123°; O2-N3-C4-O5 -170°; N3-C4-O6-H17 -9°; O2-N3-C7-C8 13°; hydrogen bond O6-H···O2 1.89 Å | 0.015
3: C1-O2-N3-C4 97°; O2-N3-C4-O5 -16°; N3-C4-O6-H17 178°; O2-N3-C7-C8 -27° | 0.051
4: C1-O2-N3-C4 -82°; O2-N3-C4-O5 9°; N3-C4-O6-H17 -175°; O2-N3-C7-C8 121° | 0.111
5: C1-O2-N3-C4 95°; O2-N3-C4-O5 -22°; N3-C4-O6-H17 -10°; O2-N3-C7-C8 -36° | 0.194

**CON(C(=O)O)c1cccs1**

1: C1-O2-N3-C4 -95°; O2-N3-C4-O5 -173°; N3-C4-O6-H15 179°; O2-N3-C7-C8 -3° | 0.000
2: C1-O2-N3-C4 -113°; O2-N3-C4-O5 -174°; N3-C4-O6-H15 -10°; O2-N3-C7-C8 -6°; hydrogen bond O6-H···O2 1.94 Å | 0.042
3: C1-O2-N3-C4 92°; O2-N3-C4-O5 -11°; N3-C4-O6-H15 179°; O2-N3-C7-C8 172° | 0.072
4: C1-O2-N3-C4 88°; O2-N3-C4-O5 -8°; N3-C4-O6-H15 178°; O2-N3-C7-C8 -1° | 0.087
5: C1-O2-N3-C4 -91°; O2-N3-C4-O5 16°; N3-C4-O6-H15 7°; O2-N3-C7-C8 84° | 0.200

**CON(C(=O)O)c1ccncc1**

1: C1-O2-N3-C4 97°; O2-N3-C4-O5 171°; N3-C4-O6-H16 -179°; O2-N3-C7-C8 0° | 0.000
2: C1-O2-N3-C4 114°; O2-N3-C4-O5 174°; N3-C4-O6-H16 9°; O2-N3-C7-C8 175°; hydrogen bond O6-H···O2 1.89 Å | 0.035
3: C1-O2-N3-C4 94°; O2-N3-C4-O5 -13°; N3-C4-O6-H16 179°; O2-N3-C7-C8 -11° | 0.080

**CON(C=O)C(=O)O**

1: C1-O2-N3-C4 -110°; O2-N3-C4-O5 -173°; O2-N3-C6-O7 -8°; N3-C6-O8-H13 -3°; hydrogen bond O8-H···O5 1.70 Å | 0.000
2: C1-O2-N3-C4 82°; O2-N3-C4-O5 -10°; O2-N3-C6-O7 -177°; N3-C6-O8-H13 -5°; hydrogen bond O8-H···O2 1.93 Å | 0.094
3: C1-O2-N3-C4 -87°; O2-N3-C4-O5 7°; O2-N3-C6-O7 173°; N3-C6-O8-H13 -180° | 0.095
4: C1-O2-N3-C4 89°; O2-N3-C4-O5 -5°; O2-N3-C6-O7 6°; N3-C6-O8-H13 -179° | 0.121
5: C1-O2-N3-C4 -107°; O2-N3-C4-O5 -175°; O2-N3-C6-O7 -8°; N3-C6-O8-H13 179° | 0.254

**CON(N)C(=O)O**

1: C1-O2-N3-N4 137°; O2-N3-N4-H11 38°; O2-N3-C5-O6 29°; N3-C5-O7-H13 11° | 0.000
2: C1-O2-N3-N4 89°; O2-N3-N4-H11 -141°; O2-N3-C5-O6 -149°; N3-C5-O7-H13 176° | 0.057
3: C1-O2-N3-N4 91°; O2-N3-N4-H11 -144°; O2-N3-C5-O6 26°; N3-C5-O7-H13 -174° | 0.152